# Calculated bond strengths (isolated molecules, 298.15 K, ±0.02 eV)

## Cc1nccc(F)n1

bond: radicals formed; bond dissociation enthalpy (eV)
C-C: [CH3] + Fc1ccn[c]n1; 4.503
C-F: Cc1n[c]ccn1 + [F]; 5.460
C-H: [CH2]c1nccc(F)n1 + [H]; 4.011
C-H: Cc1n[c]cc(F)n1 + [H]; 4.672
C-H: Cc1nc[c]c(F)n1 + [H]; 5.056

## CC(=O)C1CCN(N)C1

C-C: [CH3] + NN1CCC([C]=O)C1; 3.682
C-C: C[C]=O + NN1C[CH]CC1; 3.529
N-N: CC(=O)C1CC[N]C1 + [NH2]; 2.668
C-H: [CH2]C(=O)C1CCN(N)C1 + [H]; 4.176
C-H: CC(=O)[C]1CCN(N)C1 + [H]; 3.808
C-H: CC(=O)C1[CH]CN(N)C1 + [H]; 4.271
C-H: CC(=O)C1C[CH]N(N)C1 + [H]; 4.005
N-H: CC(=O)C1CCN([NH])C1 + [H]; 3.561
C-H: CC(=O)C1[CH]N(N)CC1 + [H]; 3.914